Computed isomers of C7H15NO2 (isolated molecules, 298.15 K, from a machine-learned potential, ±0.009 eV)

isomer: enthalpy above the lowest of these (eV)
- CN[C@@H]1[C@@H](OC)OC[C@@H]1C: 0.080
- CN[C@@H]1[C@H](OC)OC[C@@H]1C: 0.076
- CN[C@@H]1[C@@H](OC)OC[C@H]1C: 0.058
- CN[C@@H]1[C@H](OC)OC[C@H]1C: 0.000